Computed positions (Å) and forces (kJ/mol/Å, ±0.9), distorted molecules. Atoms in the order of the SMILES, hydrogens last

C#C/C=C\N

Energy above the relaxed shape: 240.8 kJ/mol

10
positions, forces
C 2.297 0.029 -0.043 -332.6 84.4 97.5
C 1.131 0.393 0.361 1913.9 -511.7 -655.1
C 0.063 0.641 0.795 -1678.7 397.9 463.3
C -1.108 0.075 0.219 -206.1 258.7 275.0
N -1.091 -0.948 -0.635 -186.8 -33.1 -74.2
H 3.263 -0.396 -0.321 -91.1 50.6 24.2
H -0.177 1.519 1.431 35.3 -71.0 -16.7
H -2.250 0.472 0.548 336.2 -108.5 -84.1
H -1.885 -1.008 -1.284 88.7 -14.9 53.3
H -0.196 -1.130 -0.989 121.1 -52.2 -83.0

N#Cc1ccc(-c2ccc(-c3cccs3)o2)cc1

Energy above the relaxed shape: 280.8 kJ/mol

27
positions, forces
N 4.353 -2.799 4.404 1200.4 -815.1 981.2
C 3.644 -2.304 3.813 -1413.7 920.0 -1117.6
C 2.492 -1.657 2.995 225.0 -165.4 170.8
C 2.573 -1.689 1.613 -228.7 226.9 8.1
C 1.548 -0.985 0.874 170.1 -143.4 238.5
C 0.487 -0.383 1.492 -34.5 -16.1 226.7
C -0.514 0.337 0.728 -104.6 -80.0 176.3
C -1.718 0.808 1.163 -1.3 156.5 -519.5
C -2.382 1.342 -0.132 530.0 -396.1 319.4
C -1.536 0.913 -1.099 -39.7 98.2 77.9
C -1.528 1.100 -2.481 30.1 -34.5 -317.8
C -0.589 0.619 -3.425 -453.6 291.8 -162.0
C -1.011 0.978 -4.789 -112.0 25.5 80.5
C -2.246 1.670 -4.815 316.0 -194.2 211.8
S -2.884 1.898 -3.254 68.3 -32.5 40.8
O -0.427 0.344 -0.606 82.0 -39.3 -19.8
C 0.357 -0.503 2.953 498.5 -221.7 -289.9
C 1.401 -1.138 3.710 -149.6 122.0 -468.9
H 3.435 -1.982 1.093 86.7 -70.6 -36.8
H 1.673 -0.944 -0.145 6.6 19.8 -214.5
H -2.084 0.976 2.095 -72.5 18.8 239.9
H -3.227 1.826 -0.165 -414.7 228.2 -46.1
H 0.278 0.161 -3.214 262.2 -153.6 83.9
H -0.496 0.687 -5.719 -17.3 24.6 70.5
H -2.756 2.022 -5.619 -122.3 84.4 -210.5
H -0.400 -0.072 3.420 -316.8 167.7 192.1
H 1.314 -1.142 4.717 5.5 -22.0 284.6

C#CCc1ncccc1[S@@](C)=O

Energy above the relaxed shape: 28.0 kJ/mol

21
positions, forces
C 2.777 0.706 -1.787 245.2 -56.1 -17.2
C 1.637 0.991 -1.654 -144.1 16.5 14.0
C 0.242 1.263 -1.487 -137.8 31.7 -104.8
C -0.258 1.026 -0.106 -10.1 -91.0 22.5
N -0.071 2.014 0.748 -21.6 51.1 164.7
C -0.468 1.857 2.049 17.2 -194.3 -286.4
C -1.068 0.670 2.468 19.3 189.7 129.1
C -1.278 -0.326 1.587 -94.3 -232.1 -164.6
C -0.849 -0.196 0.258 -2.5 70.8 88.9
S -1.199 -1.520 -0.886 25.8 -64.9 41.8
C 0.454 -2.285 -0.801 17.1 140.7 21.9
O -2.096 -2.469 -0.172 9.0 31.2 -20.8
H 3.811 0.469 -1.861 -9.9 4.5 -5.2
H 0.043 2.309 -1.721 6.1 2.3 -1.6
H -0.372 0.671 -2.205 49.3 23.9 32.6
H -0.254 2.655 2.667 19.0 140.1 121.7
H -1.429 0.611 3.481 1.5 -16.2 18.9
H -1.855 -1.244 1.840 61.0 70.6 -9.7
H 0.400 -3.129 -1.434 -3.5 -94.6 -57.8
H 1.203 -1.571 -1.193 -33.4 -31.5 25.5
H 0.669 -2.565 0.233 -13.4 7.7 -13.4

O[C@@H](S)Oc1ccccc1

Energy above the relaxed shape: 75.1 kJ/mol

18
positions, forces
O -0.098 2.642 0.825 17.1 19.3 -32.3
C 0.166 2.139 -0.438 68.1 -39.3 -13.3
S 1.290 3.086 -1.512 -313.4 338.9 76.6
O 0.976 0.999 -0.424 -27.0 -104.6 51.1
C 0.377 -0.200 -0.104 9.7 -5.9 3.6
C 1.101 -1.336 -0.451 -0.5 -5.4 -0.3
C 0.587 -2.592 -0.167 -0.4 2.2 -0.5
C -0.651 -2.719 0.459 1.0 -3.1 0.0
C -1.361 -1.578 0.803 0.2 1.4 -0.2
C -0.854 -0.308 0.534 2.1 -1.6 -1.9
H 0.742 2.927 1.203 -1.7 -1.8 0.2
H -0.800 1.920 -0.888 3.8 15.2 -12.0
H 0.258 4.298 -1.310 244.5 -217.8 -73.0
H 2.054 -1.214 -0.945 -0.2 0.0 0.5
H 1.150 -3.472 -0.440 0.2 -0.4 0.1
H -1.052 -3.698 0.678 -0.1 0.9 -0.2
H -2.317 -1.666 1.300 -1.5 -0.1 0.7
H -1.399 0.569 0.843 -1.5 2.2 1.1

CC#C/C=C(\C)N

Energy above the relaxed shape: 159.8 kJ/mol

16
positions, forces
C 2.817 1.516 1.079 329.4 474.6 515.7
C 1.929 0.667 0.590 -817.2 -845.5 -479.4
C 1.061 -0.180 0.098 430.1 373.5 205.9
C 0.149 -1.106 -0.542 60.1 431.0 223.5
C -1.155 -0.826 -0.571 -45.8 -93.0 88.7
C -1.886 0.282 0.120 123.5 73.9 -526.5
N -1.948 -1.805 -1.067 -195.7 -3.9 -7.6
H 3.480 1.995 0.395 73.0 -7.1 -62.7
H 2.302 2.406 1.553 9.7 -56.4 -56.8
H 3.391 1.206 2.041 -50.3 -12.7 -171.1
H 0.514 -1.959 -0.935 113.3 -251.3 -131.8
H -1.144 0.913 0.469 86.3 140.1 127.9
H -2.633 -0.019 0.718 -204.2 -119.0 250.9
H -2.419 0.818 -0.733 53.3 -21.7 94.8
H -2.828 -1.532 -1.459 -14.7 -1.0 -6.9
H -1.512 -2.543 -1.543 49.1 -81.2 -64.5

CCC(=O)O/N=C\CC(=O)O

Energy above the relaxed shape: 52.2 kJ/mol

20
positions, forces
C -3.625 1.379 0.764 -123.5 -171.5 -29.6
C -2.376 0.857 0.062 89.8 397.3 350.6
C -1.491 0.258 1.100 179.6 -234.2 134.5
O -1.673 -0.026 2.259 -50.4 99.5 -127.7
O -0.290 -0.137 0.470 15.9 33.1 -19.8
N 0.654 -0.805 1.320 -25.7 3.4 -3.9
C 1.747 -1.030 0.682 -204.4 109.2 -35.8
C 1.991 -0.597 -0.715 116.8 -19.7 -26.4
C 3.396 -1.011 -1.166 -267.5 205.1 -158.3
O 4.175 -1.552 -0.491 222.2 -154.1 151.6
O 3.622 -0.627 -2.454 81.9 -60.6 28.5
H -4.171 0.495 1.224 57.1 112.8 -43.2
H -3.455 2.101 1.534 44.5 24.9 41.8
H -4.295 1.834 0.045 -14.2 3.4 -16.8
H -2.565 0.187 -0.654 -68.1 -242.9 -269.1
H -1.799 1.718 -0.343 -35.2 -61.4 -10.7
H 2.478 -1.522 1.244 96.1 -63.1 63.2
H 1.291 -1.034 -1.398 -50.9 -28.4 -33.0
H 1.861 0.476 -0.824 9.5 10.9 1.8
H 4.529 -0.956 -2.650 -73.3 36.4 2.2

C=C[C@@H]1NC(=O)[C@@H]1c1ccccc1

Energy above the relaxed shape: 28.0 kJ/mol

24
positions, forces
C -0.581 -2.900 1.041 1.2 -0.6 -1.4
C 0.142 -1.784 0.975 0.6 2.2 1.4
C 1.200 -1.561 -0.048 -0.2 -2.3 -0.6
N 2.486 -1.102 0.485 -0.7 0.2 0.5
C 2.495 0.105 -0.153 2.0 3.2 0.5
O 3.268 1.026 -0.147 -0.8 -2.8 -0.9
C 1.156 -0.206 -0.848 0.8 2.1 2.5
C 0.001 0.718 -0.603 -19.2 21.4 7.1
C 0.144 1.889 0.138 -59.3 136.6 68.4
C -0.946 2.782 0.418 -82.6 -567.4 -359.5
C -2.206 2.369 -0.128 97.3 105.3 86.5
C -2.354 1.202 -0.873 24.8 11.9 13.7
C -1.257 0.386 -1.110 -1.0 -2.8 -1.3
H -0.423 -3.710 0.339 0.2 0.1 0.5
H -1.348 -3.033 1.789 -1.1 -0.1 0.8
H -0.023 -0.977 1.680 -0.5 -0.4 -0.7
H 1.294 -2.435 -0.694 0.6 1.0 0.3
H 3.134 -1.517 1.134 -0.1 -0.6 -0.3
H 1.299 -0.378 -1.915 -0.7 0.8 -0.5
H 1.119 2.168 0.515 9.0 -12.0 -4.6
H -0.832 3.618 0.946 42.1 305.1 192.6
H -3.058 3.007 0.057 -13.6 -5.4 -7.0
H -3.323 0.930 -1.268 0.8 4.5 2.6
H -1.377 -0.523 -1.686 0.4 0.2 -0.4

O=[N+]([O-])c1ccc([C@@H](O)/C=C\B(O)O)cc1

Energy above the relaxed shape: 530.2 kJ/mol

26
positions, forces
O 4.290 0.993 -3.029 338.8 155.1 57.1
N 3.225 0.483 -3.219 575.1 573.6 1895.5
O 2.829 0.164 -4.122 -885.6 -720.9 -2017.7
C 2.423 0.335 -1.983 -355.1 -90.4 -5.9
C 1.032 -0.208 -2.108 482.0 193.5 408.0
C 0.311 -0.361 -0.876 -190.2 -75.1 -585.2
C 0.781 0.043 0.276 340.2 220.5 323.5
C -0.087 -0.057 1.526 115.5 -570.9 -79.0
O 0.769 -0.019 2.699 -345.1 -9.5 113.4
C -1.250 0.801 1.525 596.1 311.0 158.7
C -2.413 0.603 1.126 -884.7 172.0 -110.9
B -3.237 -0.686 0.782 -321.2 374.4 278.0
O -2.497 -1.710 0.595 -101.2 -621.8 -229.1
O -4.665 -0.761 1.071 475.8 -426.8 -243.1
C 2.184 0.602 0.342 -390.7 -178.4 287.6
C 2.937 0.770 -0.768 -365.0 -187.0 -41.3
H 0.716 -0.473 -3.037 -106.0 -75.8 -219.4
H -0.719 -0.722 -1.110 72.2 15.9 105.5
H -0.494 -1.239 1.441 92.0 283.4 31.9
H 0.033 -0.251 3.386 245.7 66.3 -119.6
H -0.913 1.825 1.739 -38.5 -8.5 33.8
H -3.167 1.558 1.286 189.6 -202.6 -63.9
H -3.116 -2.524 0.355 198.5 206.1 86.2
H -5.140 -0.060 1.337 -185.8 378.1 117.5
H 2.516 0.685 1.424 -2.2 47.6 -170.5
H 3.811 1.151 -0.552 449.8 170.6 -11.2